Calculated positions (Å) and forces (kcal/mol/Å, ±0.2), distorted molecules. Atoms in the order of the SMILES, hydrogens last

C=C[C@H](OC/C=C\C(N)=O)c1ccccc1:

Energy above the relaxed shape: 169.2 kcal/mol

atom x y z Fx Fy Fz
C1 -1.588 -0.677 3.545 165.4 165.4 -288.6
C2 -0.493 -1.096 2.816 1.1 -88.6 35.5
C3 0.181 -0.579 1.538 -5.0 -93.2 63.0
O4 -0.553 0.475 1.301 -7.4 98.1 -97.0
C5 0.106 1.122 0.151 -62.3 33.8 -34.4
C6 -0.757 2.404 -0.195 -55.3 -68.2 16.3
C7 -0.576 3.348 -1.102 -19.7 43.9 -14.8
C8 0.658 3.504 -1.809 131.6 -50.0 5.1
N9 0.868 4.549 -2.622 27.7 62.5 -39.0
O10 1.653 2.739 -1.609 -49.6 13.8 -4.1
C11 0.234 -1.671 0.364 -55.4 74.9 146.2
C12 -0.999 -2.313 0.151 38.9 -9.6 -120.3
C13 -0.829 -3.115 -1.036 -174.3 -29.0 71.5
C14 0.314 -3.646 -1.464 100.6 -56.0 -109.3
C15 1.564 -3.189 -1.088 -137.0 107.5 131.5
C16 1.473 -2.003 0.136 -20.8 -169.7 -175.9
H17 -1.915 -1.177 4.185 -115.3 -169.0 229.0
H18 -2.062 0.179 3.091 -8.8 5.9 14.9
H19 -0.053 -2.153 3.101 -16.1 48.6 -4.5
H20 1.222 -0.430 1.826 7.8 16.6 -3.3
H21 0.972 1.569 0.494 53.9 5.4 15.2
H22 0.349 0.424 -0.772 -19.7 32.0 45.6
H23 -1.809 2.340 0.251 38.4 5.4 -6.8
H24 -1.288 4.185 -1.324 4.2 -26.9 15.2
H25 1.911 4.849 -3.061 -97.3 -33.9 47.7
H26 0.116 5.245 -2.523 25.4 -1.0 -16.9
H27 -1.980 -1.877 0.316 9.4 -2.7 15.1
H28 -1.874 -3.669 -1.344 62.2 34.1 4.7
H29 0.324 -4.386 -2.439 -7.4 39.1 61.4
H30 2.439 -3.483 -1.393 104.2 -39.8 -40.7
H31 2.410 -1.746 0.306 80.6 50.3 37.6

C=C[C@H](O/C=C/c1ccc([N+](=O)[O-])cc1)N(C)C:

Energy above the relaxed shape: 17.0 kcal/mol

atom x y z Fx Fy Fz
C1 2.759 4.118 0.488 23.9 89.0 -34.4
C2 2.525 2.903 0.826 -10.9 -71.2 62.4
C3 1.651 1.937 0.063 67.0 -26.4 40.7
O4 0.856 1.281 0.997 -27.7 -9.8 12.4
C5 -0.115 0.481 0.443 22.8 9.6 34.7
C6 -0.867 -0.301 1.203 -22.2 -18.3 15.7
C7 -1.952 -1.180 0.718 17.1 39.6 -35.9
C8 -2.469 -1.024 -0.610 2.9 -23.4 26.1
C9 -3.448 -1.901 -1.050 18.7 23.6 -16.8
C10 -3.921 -2.884 -0.205 -4.7 1.8 -2.1
N11 -4.971 -3.771 -0.663 6.9 29.8 -28.8
O12 -5.406 -4.552 0.128 -19.7 -35.5 24.9
O13 -5.368 -3.621 -1.814 -0.3 -4.4 -0.6
C14 -3.485 -3.007 1.079 31.1 24.2 29.3
C15 -2.474 -2.122 1.556 -40.0 -29.7 -41.8
N16 2.428 0.927 -0.629 16.3 -5.1 -32.2
C17 3.409 0.185 0.167 -38.0 -21.5 11.7
C18 3.099 1.465 -1.837 -47.5 -3.8 29.7
H19 3.431 4.799 1.052 -14.1 -16.1 -7.7
H20 2.363 4.558 -0.450 3.2 -8.2 15.2
H21 2.941 2.525 1.817 -12.7 6.9 -34.3
H22 1.090 2.443 -0.629 -34.4 29.3 -43.7
H23 -0.151 0.485 -0.597 -3.0 2.3 -37.0
H24 -0.735 -0.346 2.280 6.7 6.0 -3.2
H25 -2.037 -0.286 -1.268 -4.9 1.2 -0.8
H26 -3.796 -1.800 -2.064 -6.1 -5.0 -0.1
H27 -3.894 -3.724 1.752 -5.8 -10.7 2.5
H28 -2.085 -2.233 2.510 11.3 -4.8 38.3
H29 2.894 -0.197 1.074 7.5 5.2 -10.9
H30 4.266 0.744 0.490 14.4 10.6 -0.9
H31 3.700 -0.698 -0.416 3.3 8.4 3.4
H32 2.384 1.999 -2.426 -14.0 7.2 -9.4
H33 3.832 2.155 -1.559 37.4 24.4 6.7
H34 3.472 0.683 -2.430 15.5 -24.9 -13.0

NC(=O)N1C[C@H]1c1ccncc1:

Energy above the relaxed shape: 15.1 kcal/mol

atom x y z Fx Fy Fz
N1 1.520 -2.801 0.433 -0.6 1.3 0.2
C2 2.212 -1.738 -0.063 5.9 8.2 -4.5
O3 3.416 -1.629 -0.023 1.0 -0.7 0.5
N4 1.341 -0.771 -0.631 -12.4 27.0 -9.6
C5 1.826 0.646 -0.807 77.9 -126.4 200.6
C6 0.828 0.236 0.314 8.5 7.1 -34.6
C7 -0.589 0.647 0.172 -1.2 -4.2 1.9
C8 -1.303 0.424 -1.002 -0.7 0.6 1.0
C9 -2.619 0.858 -1.075 0.2 -0.1 -0.4
N10 -3.258 1.482 -0.080 0.2 0.3 1.0
C11 -2.563 1.687 1.041 -0.5 0.2 -0.9
C12 -1.242 1.292 1.216 -0.3 0.2 0.1
H13 0.576 -2.940 0.125 -0.2 -0.1 -0.4
H14 2.060 -3.606 0.691 -0.1 0.8 0.2
H15 2.878 0.720 -0.357 -36.0 7.0 -27.5
H16 1.559 1.132 -1.578 -46.5 74.0 -125.0
H17 1.187 0.149 1.333 4.9 5.2 -2.1
H18 -0.842 -0.091 -1.832 0.0 -0.5 -0.6
H19 -3.196 0.693 -1.975 0.0 0.0 -0.2
H20 -3.090 2.190 1.841 -0.2 0.1 0.3
H21 -0.737 1.484 2.152 0.0 0.0 0.0